Enthalpies of isomers (computed, isolated molecules, 298.15 K, machine-learned potential, ±0.9 kJ/mol):

C9H14O:

isomer: relative enthalpy (kJ/mol)
- C(=C/C1CC1)/OCC1CC1: 1
- C(=C\C1CC1)/OCC1CC1: 0

C10H20O2:

- CC[C@H](OC(C)(C)C)[C@@H]1CCO1: 4
- CC[C@H](OC(C)(C)C)[C@H]1CCO1: 0